Calculated enthalpies of homolysis of Nc1ccc(-c2cc([SiH3])no2)cc1 (gas phase, 298.15 K, ±0.6 kcal/mol)

bond: radicals formed; enthalpy of homolysis (kcal/mol)
C-N: amino radical ([NH2]) + [SiH3]c1cc(-c2cc[c]cc2)on1; 105.3
C-C: Nc1cc[c]cc1 + [SiH3]c1c[c]on1; 127.7
C-Si: Nc1ccc(-c2c[c]no2)cc1 + [SiH3]; 102.9
N-H: [NH]c1ccc(-c2cc([SiH3])no2)cc1 + hydrogen atom ([H]); 90.1
C-H: Nc1[c]cc(-c2cc([SiH3])no2)cc1 + hydrogen atom ([H]); 113.5
C-H: Nc1c[c]c(-c2cc([SiH3])no2)cc1 + hydrogen atom ([H]); 112.5
C-H: Nc1ccc(-c2[c]c([SiH3])no2)cc1 + hydrogen atom ([H]); 120.3
Si-H: Nc1ccc(-c2cc([SiH2])no2)cc1 + hydrogen atom ([H]); 90.9